# Acidities, computed (isolated molecules, 298.15 K, ±0.02 eV)

## O=C1CC1O

ion formed: atom | deprotonation enthalpy (eV)
O=C1[CH-]C1O: C | 15.343
O=C1C[C-]1O: C | 15.922

## O=C1CC1[N+](=O)[O-]

O=C1[CH-]C1[N+](=O)[O-]: C | 14.525
O=C1C[C-]1[N+](=O)[O-]: C | 14.650

## O=C1CC1[SiH3]

O=C1C[C-]1[SiH3]: C | 15.333
O=C1[CH-]C1[SiH3]: C | 15.710

## O=C1CC1c1ccc(C(F)(F)F)cc1

O=C1C[C-]1c1ccc(C(F)(F)F)cc1: C | 14.825

## O=C1CC1c1ccc(F)cc1

O=C1C[C-]1c1ccc(F)cc1: C | 15.154
O=C1[CH-]C1c1ccc(F)cc1: C | 15.345

## O=C1CC1c1ccccc1

O=C1C[C-]1c1ccccc1: C | 15.221
O=C1[CH-]C1c1ccccc1: C | 15.440

## O=C1CC1c1ccco1

O=C1C[C-]1c1ccco1: C | 15.325
O=C1[CH-]C1c1ccco1: C | 15.532

## O=C1CC1c1ccncc1

O=C1C[C-]1c1ccncc1: C | 14.868